**Enthalpies of isomers (calculated, gas phase, 298.15 K)**

**C13H15N5O2S (±0.3 kcal/mol)**

| isomer | relative enthalpy (kcal/mol) |
| --- | --- |
| CN(C)/C(=N\c1cnccn1)c1cccc(S(N)(=O)=O)c1 | 3.8 |
| CN(C)/C(=N/c1cnccn1)c1cccc(S(N)(=O)=O)c1 | 0.0 |

**C6H9ClO2 (±0.4 kcal/mol)**

| isomer | relative enthalpy (kcal/mol) |
| --- | --- |
| CC(=O)C[C@@H](O)/C=C\Cl | 24.8 |
| C=CO[C@@H](Cl)/C=C/CO | 51.5 |
| C=C[C@@H](CCCl)C(=O)O | 10.2 |
| O=C1CC[C@@H](O)C[C@@H]1Cl | 10.1 |
| C=C[C@@H](O)O/C=C\CCl | 45.9 |
| CC[C@@H]1C[C@@H](Cl)C(=O)O1 | 2.8 |
| CC#C[C@@](O)(CCl)OC | 56.9 |
| CCC(=O)CCC(=O)Cl | 4.0 |
| CC(=O)/C=C/OCCCl | 31.1 |
| CC(=O)CC(=O)CCCl | 12.0 |
| CC[C@@H]1C[C@@H](Cl)OC1=O | 0.0 |
| COC/C=C/C(=O)CCl | 41.6 |

**C9H18N2S (±0.2 kcal/mol)**

| isomer | relative enthalpy (kcal/mol) |
| --- | --- |
| CS[C@@]12CNCC[C@H]1CCCN2 | 0.4 |
| CS[C@@]12CNCC[C@@H]1CCCN2 | 0.0 |

**C14H17N5O3Si (±1 kcal/mol)**

| isomer | relative enthalpy (kcal/mol) |
| --- | --- |
| CC(=O)c1cc(O)nnc1[C@@H](Oc1cn[nH]c1C#N)[Si](C)(C)C | 62.4 |
| C[Si](C)(CNC(=O)Nc1nccnn1)c1cccc(C(=O)O)c1 | 0.0 |